Computed conformers (isolated molecules, atoms numbered as in the SMILES, hydrogens last, machine-learned potential, ±0.4 kJ/mol)

CC(=O)[C@@H](c1ccncc1F)[C@@H](O)Cl:

conformer	shape	ΔE (kJ/mol)
1	C1-C2-C4-C5 94°; C2-C4-C5-C6 47°; C2-C4-C12-O13 -58°; C4-C12-O13-H23 47°; hydrogen bond O13-H···O3 1.91 Å	0.00
2	C1-C2-C4-C5 99°; C2-C4-C5-C6 56°; C2-C4-C12-O13 64°; C4-C12-O13-H23 -172°	9.12
3	C1-C2-C4-C5 67°; C2-C4-C5-C6 -143°; C2-C4-C12-O13 -55°; C4-C12-O13-H23 53°; hydrogen bond O13-H···O3 1.94 Å	9.83
4	C1-C2-C4-C5 65°; C2-C4-C5-C6 57°; C2-C4-C12-O13 58°; C4-C12-O13-H23 -72°; hydrogen bond O13-H···O3 2.12 Å	14.32

Nc1ccc(B(O)O)c2ccccc12:

conformer	shape	ΔE (kJ/mol)
1	H15-N1-C2-C3 146°; C4-C5-B6-O7 -150°; C5-B6-O7-H19 179°; C5-B6-O8-H20 8°	0.00
2	H15-N1-C2-C3 146°; C4-C5-B6-O7 -141°; C5-B6-O7-H19 3°; C5-B6-O8-H20 -174°	1.18
3	H15-N1-C2-C3 17°; C4-C5-B6-O7 -180°; C5-B6-O7-H19 180°; C5-B6-O8-H20 -180°	10.35